## Computed bond dissociation enthalpies (gas phase, 298.15 K, from a machine-learned potential, ±0.5 kcal/mol)

### CC(C)(C)C1CCC1=O

bond: radicals formed; bond dissociation enthalpy (kcal/mol)
- C-C: C[C](C)C + O=C1[CH]CC1; 81.0
- C-C: [CH3] + C[C](C)C1CCC1=O; 87.0
- C-H: CC(C)(C)[C]1CCC1=O + [H]; 89.9
- C-H: CC(C)(C)C1C[CH]C1=O + [H]; 93.5
- C-H: CC(C)(C)C1[CH]CC1=O + [H]; 100.5
- C-H: [CH2]C(C)(C)C1CCC1=O + [H]; 102.0

### C#CCNC(=O)C(C)N

- C-C: C#CCNC(=O)[CH]N + [CH3]; 76.1
- C-H: C#C[CH]NC(=O)C(C)N + [H]; 81.7
- C-N: C#CCNC(=O)[CH]C + [NH2]; 82.3
- C-H: C#CCNC(=O)[C](C)N + [H]; 82.8
- C-C: C#CCN[C]=O + C[CH]N; 83.1
- C-N: C#C[CH2] + CC(N)C([NH])=O; 84.5
- C-N: C#CC[NH] + CC(N)[C]=O; 97.9
- N-H: C#CCNC(=O)C(C)[NH] + [H]; 100.7
- C-H: C#CCNC(=O)C([CH2])N + [H]; 102.2
- N-H: C#CC[N]C(=O)C(C)N + [H]; 110.1
- C-C: [C]#C + [CH2]NC(=O)C(C)N; 115.7
- C-H: [C]#CCNC(=O)C(C)N + [H]; 133.6